Relaxed molecules, calculated positions (Å). Atoms in the order of the SMILES, hydrogens last

## C=C(C)C/C(O)=C\Cc1ccccc1

atom	x (Å)	y (Å)	z (Å)
C1	-1.363	-1.033	-3.820
C2	-0.836	-0.611	-2.669
C3	0.640	-0.580	-2.415
C4	-1.714	-0.182	-1.519
C5	-1.641	-1.170	-0.386
O6	-1.885	-2.469	-0.753
C7	-1.391	-0.904	0.898
C8	-1.153	0.454	1.480
C9	0.286	0.752	1.852
C10	0.575	1.902	2.591
C11	1.881	2.225	2.931
C12	2.929	1.396	2.539
C13	2.654	0.248	1.808
C14	1.341	-0.070	1.466
H15	-2.434	-1.043	-3.976
H16	-0.736	-1.356	-4.640
H17	0.959	0.425	-2.134
H18	1.201	-0.893	-3.294
H19	0.900	-1.236	-1.583
H20	-1.406	0.801	-1.170
H21	-2.750	-0.112	-1.861
H22	-1.819	-2.528	-1.712
H23	-1.357	-1.751	1.573
H24	-1.763	0.567	2.380
H25	-1.498	1.231	0.797
H26	-0.238	2.547	2.903
H27	2.083	3.120	3.503
H28	3.947	1.642	2.806
H29	3.459	-0.406	1.503
H30	1.133	-0.967	0.899

## CC#CC[SiH2]c1ccco1

atom	x (Å)	y (Å)	z (Å)
C1	-3.486	3.060	1.334
C2	-2.682	1.952	0.826
C3	-2.042	1.022	0.398
C4	-1.197	-0.059	-0.095
Si5	0.615	0.355	0.181
C6	1.696	-1.014	-0.447
C7	2.600	-1.833	0.165
C8	3.126	-2.705	-0.838
C9	2.505	-2.360	-1.991
O10	1.635	-1.341	-1.784
H11	-3.836	3.688	0.516
H12	-4.356	2.689	1.872
H13	-2.906	3.682	2.013
H14	-1.430	-0.996	0.412
H15	-1.361	-0.223	-1.163
H16	0.926	1.618	-0.511
H17	0.900	0.479	1.621
H18	2.859	-1.809	1.209
H19	3.863	-3.480	-0.718
H20	2.568	-2.726	-2.999

## CC(=O)NC(=O)C(=O)[N+](=O)[O-]

atom	x (Å)	y (Å)	z (Å)
C1	0.263	-1.199	2.145
C2	0.311	-0.336	0.922
O3	1.321	-0.055	0.316
N4	-0.917	0.144	0.492
C5	-1.072	0.899	-0.650
O6	-2.137	1.282	-1.055
C7	0.203	1.321	-1.381
O8	0.680	2.398	-1.396
N9	0.693	0.226	-2.342
O10	0.022	-0.797	-2.320
O11	1.661	0.464	-3.023
H12	1.277	-1.426	2.456
H13	-0.264	-2.125	1.916
H14	-0.270	-0.695	2.949
H15	-1.770	-0.103	0.971

## C=C[C@H](C#CC)[S@](C)=O

atom	x (Å)	y (Å)	z (Å)
C1	-1.224	-0.619	-1.895
C2	0.098	-0.724	-1.781
C3	0.833	-0.815	-0.482
C4	0.022	-0.765	0.722
C5	-0.625	-0.673	1.736
C6	-1.410	-0.588	2.963
S7	2.131	0.516	-0.384
C8	1.024	1.923	-0.496
O9	2.873	0.455	-1.664
H10	-1.690	-0.554	-2.867
H11	-1.865	-0.609	-1.023
H12	0.735	-0.731	-2.657
H13	1.460	-1.710	-0.478
H14	-1.537	0.449	3.267
H15	-2.397	-1.025	2.819
H16	-0.914	-1.124	3.771
H17	0.509	1.891	-1.453
H18	1.655	2.807	-0.431
H19	0.321	1.896	0.333

## O/N=C(\COC(F)(F)F)C(F)(F)F

atom	x (Å)	y (Å)	z (Å)
O1	-0.659	-1.714	1.576
N2	0.672	-1.449	1.335
C3	0.824	-0.378	0.661
C4	-0.278	0.514	0.181
O5	-0.803	-0.083	-1.013
C6	-1.839	0.580	-1.551
F7	-2.875	0.669	-0.711
F8	-1.517	1.830	-1.895
F9	-2.228	-0.067	-2.630
C10	2.240	0.019	0.346
F11	3.134	-0.864	0.751
F12	2.386	0.195	-0.970
F13	2.521	1.194	0.930
H14	-0.623	-2.522	2.094
H15	-1.058	0.571	0.937
H16	0.106	1.507	-0.040

## CC(=O)NC/C=C/CO[N+](=O)[O-]

atom	x (Å)	y (Å)	z (Å)
C1	1.426	2.427	-2.355
C2	1.483	0.965	-1.989
O3	1.448	0.085	-2.831
N4	1.587	0.692	-0.658
C5	1.508	-0.674	-0.175
C6	0.093	-1.075	0.106
C7	-0.340	-1.501	1.291
C8	-1.756	-1.888	1.543
O9	-2.355	-1.067	2.576
N10	-2.696	0.221	2.134
O11	-3.027	0.946	3.030
O12	-2.635	0.446	0.951
H13	2.190	2.625	-3.102
H14	1.571	3.088	-1.503
H15	0.457	2.630	-2.806
H16	1.448	1.440	-0.004
H17	2.120	-0.776	0.720
H18	1.928	-1.302	-0.960
H19	-0.601	-0.981	-0.723
H20	0.343	-1.580	2.130
H21	-1.835	-2.879	1.985
H22	-2.359	-1.842	0.641